## Calculated enthalpies of homolysis (isolated molecules, 298.15 K, from a machine-learned potential, ±2 kJ/mol)

### O=S(=O)(CCl)NCS

bond: radicals formed; enthalpy of homolysis (kJ/mol)
- C-S: O=[S](=O)NCS + [CH2]Cl; 285.8
- C-Cl: [CH2]S(=O)(=O)NCS + chlorine atom ([Cl]); 338.0
- N-S: O=[S](=O)CCl + [NH]CS; 312.8
- C-N: [NH]S(=O)(=O)CCl + [CH2]S; 348.8
- C-S: [CH2]NS(=O)(=O)CCl + sulfanyl radical ([SH]); 288.3
- C-H: O=S(=O)([CH]Cl)NCS + hydrogen atom ([H]); 408.5
- N-H: O=S(=O)(CCl)[N]CS + hydrogen atom ([H]); 421.3
- C-H: O=S(=O)(CCl)N[CH]S + hydrogen atom ([H]); 385.0
- S-H: O=S(=O)(CCl)NC[S] + hydrogen atom ([H]); 367.6

### O=S(=O)(CCl)NCc1ccccc1

- C-S: O=[S](=O)NCc1ccccc1 + [CH2]Cl; 289.2
- C-Cl: [CH2]S(=O)(=O)NCc1ccccc1 + chlorine atom ([Cl]); 346.8
- N-S: O=[S](=O)CCl + [NH]Cc1ccccc1; 328.2
- C-N: [NH]S(=O)(=O)CCl + benzyl radical ([CH2]c1ccccc1); 333.3
- C-C: [CH2]NS(=O)(=O)CCl + phenyl radical ([c]1ccccc1); 414.8
- C-H: O=S(=O)([CH]Cl)NCc1ccccc1 + hydrogen atom ([H]); 410.8
- N-H: O=S(=O)(CCl)[N]Cc1ccccc1 + hydrogen atom ([H]); 434.3
- C-H: O=S(=O)(CCl)N[CH]c1ccccc1 + hydrogen atom ([H]); 355.2
- C-H: O=S(=O)(CCl)NCc1[c]cccc1 + hydrogen atom ([H]); 475.4
- C-H: O=S(=O)(CCl)NCc1c[c]ccc1 + hydrogen atom ([H]); 472.7
- C-H: O=S(=O)(CCl)NCc1cc[c]cc1 + hydrogen atom ([H]); 473.3

### O=S(=O)(CF)NCC(F)(F)F

- C-S: O=[S](=O)NCC(F)(F)F + [CH2]F; 292.6
- C-F: [CH2]S(=O)(=O)NCC(F)(F)F + fluorine atom ([F]); 450.5
- N-S: O=[S](=O)CF + [NH]CC(F)(F)F; 314.2
- C-N: [NH]S(=O)(=O)CF + [CH2]C(F)(F)F; 381.3
- C-C: [CH2]NS(=O)(=O)CF + F[C](F)F; 388.3
- C-F: O=S(=O)(CF)NC[C](F)F + fluorine atom ([F]); 535.0
- C-H: O=S(=O)([CH]F)NCC(F)(F)F + hydrogen atom ([H]); 417.4
- N-H: O=S(=O)(CF)[N]CC(F)(F)F + hydrogen atom ([H]); 432.0
- C-H: O=S(=O)(CF)N[CH]C(F)(F)F + hydrogen atom ([H]); 402.8

### O=S(=O)(CF)NCC1CC1

- C-S: O=[S](=O)NCC1CC1 + [CH2]F; 293.7
- C-F: [CH2]S(=O)(=O)NCC1CC1 + fluorine atom ([F]); 456.1
- N-S: O=[S](=O)CF + [NH]CC1CC1; 321.3
- C-N: [NH]S(=O)(=O)CF + [CH2]C1CC1; 376.4
- C-C: [CH2]NS(=O)(=O)CF + [CH]1CC1; 397.1
- C-H: O=S(=O)([CH]F)NCC1CC1 + hydrogen atom ([H]); 420.2
- N-H: O=S(=O)(CF)[N]CC1CC1 + hydrogen atom ([H]); 428.2
- C-H: O=S(=O)(CF)N[CH]C1CC1 + hydrogen atom ([H]); 393.4
- C-H: O=S(=O)(CF)NC[C]1CC1 + hydrogen atom ([H]); 451.0
- C-H: O=S(=O)(CF)NCC1[CH]C1 + hydrogen atom ([H]); 456.7

### O=S(=O)(CF)NCF

- C-S: O=[S](=O)NCF + [CH2]F; 300.2
- C-F: [CH2]S(=O)(=O)NCF + fluorine atom ([F]); 455.7
- N-S: O=[S](=O)CF + [NH]CF; 320.0
- C-N: [NH]S(=O)(=O)CF + [CH2]F; 410.8
- C-F: [CH2]NS(=O)(=O)CF + fluorine atom ([F]); 470.2
- C-H: O=S(=O)([CH]F)NCF + hydrogen atom ([H]); 422.9
- N-H: O=S(=O)(CF)[N]CF + hydrogen atom ([H]); 449.1
- C-H: O=S(=O)(CF)N[CH]F + hydrogen atom ([H]); 423.0

### O=S(=O)(CO)NCCO

- C-S: O=[S](=O)NCCO + [CH2]O; 296.0
- C-O: [CH2]S(=O)(=O)NCCO + hydroxyl radical ([OH]); 402.1
- N-S: O=[S](=O)CO + [NH]CCO; 310.2
- C-N: [NH]S(=O)(=O)CO + [CH2]CO; 384.7
- C-C: [CH2]NS(=O)(=O)CO + [CH2]O; 348.7
- C-O: [CH2]CNS(=O)(=O)CO + hydroxyl radical ([OH]); 400.9
- C-H: O=S(=O)([CH]O)NCCO + hydrogen atom ([H]); 381.2
- O-H: [O]CS(=O)(=O)NCCO + hydrogen atom ([H]); 450.6
- N-H: O=S(=O)(CO)[N]CCO + hydrogen atom ([H]); 425.5
- C-H: O=S(=O)(CO)N[CH]CO + hydrogen atom ([H]); 397.4
- C-H: O=S(=O)(CO)NC[CH]O + hydrogen atom ([H]); 390.0
- O-H: [O]CCNS(=O)(=O)CO + hydrogen atom ([H]); 444.5

### O=S(=O)(CO)NCCc1ccccc1

- C-S: O=[S](=O)NCCc1ccccc1 + [CH2]O; 296.7
- C-O: [CH2]S(=O)(=O)NCCc1ccccc1 + hydroxyl radical ([OH]); 402.7
- N-S: O=[S](=O)CO + [NH]CCc1ccccc1; 317.5
- C-N: [NH]S(=O)(=O)CO + [CH2]Cc1ccccc1; 386.3
- C-C: [CH2]NS(=O)(=O)CO + benzyl radical ([CH2]c1ccccc1); 311.1
- C-C: [CH2]CNS(=O)(=O)CO + phenyl radical ([c]1ccccc1); 437.2
- C-H: O=S(=O)([CH]O)NCCc1ccccc1 + hydrogen atom ([H]); 391.7
- O-H: [O]CS(=O)(=O)NCCc1ccccc1 + hydrogen atom ([H]); 453.0
- N-H: O=S(=O)(CO)[N]CCc1ccccc1 + hydrogen atom ([H]); 430.5
- C-H: O=S(=O)(CO)N[CH]Cc1ccccc1 + hydrogen atom ([H]); 398.7
- C-H: O=S(=O)(CO)NC[CH]c1ccccc1 + hydrogen atom ([H]); 378.0
- C-H: O=S(=O)(CO)NCCc1[c]cccc1 + hydrogen atom ([H]); 470.4
- C-H: O=S(=O)(CO)NCCc1c[c]ccc1 + hydrogen atom ([H]); 471.1
- C-H: O=S(=O)(CO)NCCc1cc[c]cc1 + hydrogen atom ([H]); 472.7

### O=S(=O)(CO)NCF

- C-S: O=[S](=O)NCF + [CH2]O; 303.7
- C-O: [CH2]S(=O)(=O)NCF + hydroxyl radical ([OH]); 402.9
- N-S: O=[S](=O)CO + [NH]CF; 313.6
- C-N: [NH]S(=O)(=O)CO + [CH2]F; 405.0
- C-F: [CH2]NS(=O)(=O)CO + fluorine atom ([F]); 470.2
- C-H: O=S(=O)([CH]O)NCF + hydrogen atom ([H]); 395.2
- O-H: [O]CS(=O)(=O)NCF + hydrogen atom ([H]); 455.0
- N-H: O=S(=O)(CO)[N]CF + hydrogen atom ([H]); 447.8
- C-H: O=S(=O)(CO)N[CH]F + hydrogen atom ([H]); 422.1